Tautomeric equilibria, calculated (gas phase, 298.15 K, machine-learned potential, ±0.5 kcal/mol)

tautomer A: tautomer B | ΔH (A to B) (kcal/mol) | ΔG (A to B) (kcal/mol)
C=C(O)OC(C)CCC(C)(C)C: CC(=O)OC(C)CCC(C)(C)C | -26.8 | -27.6
C=C(O)NCC(=O)OCCF: CC(=O)NCC(=O)OCCF | -24.8 | -25.5
CC(O)=NCC(=O)OCCF: CC(=O)NCC(=O)OCCF | -13.7 | -15.1
CC(=O)NC=C(O)OCCF: CC(=O)NCC(=O)OCCF | -21.1 | -22.3
C=C(O)NC=C(O)OCCF: CC(=O)NCC(=O)OCCF | -50.5 | -51.3
CN(C)C=C(O)CS: CN(C)CC(=O)CS | -5.7 | -5.5
CN(C)CC(O)=CS: CN(C)CC(=O)CS | -4.9 | -5.2
CN(C)CC(O)C=S: CN(C)CC(=O)CS | -13.1 | -13.2